# Calculated enthalpies of homolysis of CCNC(=O)OCBr (isolated molecules, 298.15 K, ±0.5 kcal/mol)

bond: radicals formed | enthalpy of homolysis (kcal/mol)
C-C: methyl radical, [CH3] + [CH2]NC(=O)OCBr | 83.0
C-N: ethyl radical, [CH2]C + [NH]C(=O)OCBr | 96.3
C-N: CC[NH] + O=[C]OCBr | 102.1
C-O: CCN[C]=O + [O]CBr | 95.0
C-O: CCNC([O])=O + [CH2]Br | 85.7
C-Br: [CH2]OC(=O)NCC + bromine atom, [Br] | 66.9
C-H: [CH2]CNC(=O)OCBr + hydrogen atom, [H] | 103.1
C-H: C[CH]NC(=O)OCBr + hydrogen atom, [H] | 93.5
N-H: CC[N]C(=O)OCBr + hydrogen atom, [H] | 106.8
C-H: CCNC(=O)O[CH]Br + hydrogen atom, [H] | 97.8